Reaction thermochemistry, computed (gas phase, 298.15 K, machine-learned potential, ±0.6 kcal/mol)

| reaction | ΔH (kcal/mol) |
| --- | --- |
| C#CCCC(N)(S)C#N + hydrogen, [H][H] -> C=CCCC(N)(S)C#N | -40.1 |
| C#CCCC(N)(S)C#N + methane, C -> C#CCCC(N)S + acetonitrile, CC#N | -1.7 |
| C#CCCC(N)(S)C#N + methane, C -> propyne, C#CC + CCC(N)(S)C#N | 1.6 |
| C#CCCC(N)(S)C#N + chlorine, ClCl -> C#CCC(Cl)C(N)(S)C#N + hydrogen chloride, Cl | -27.8 |
| C#CCCC(N)(S)C#N + water, O -> C#CCCC(N)(S)C(N)=O | -24.1 |
| C#CCCC(N)(S)C#N + chlorine, ClCl -> C#CC(Cl)CC(N)(S)C#N + hydrogen chloride, Cl | -24.8 |
| C#CCCC(N)C#N + methane, C -> propyne, C#CC + CCC(N)C#N | 2.0 |
| C#CCCC(N)C#N + chlorine, ClCl -> C#CCC(Cl)C(N)C#N + hydrogen chloride, Cl | -27.8 |
| C#CCCC(N)C#N + water, O -> C#CCCC(N)C(N)=O | -20.2 |
| C#CCCC(N)C#N + hydrogen, [H][H] -> C=CCCC(N)C#N | -40.4 |
| C#CCCC(N)C#N + chlorine, ClCl -> C#CC(Cl)CC(N)C#N + hydrogen chloride, Cl | -25.9 |
| C#CCCC(N)C#N + methane, C -> C#CCCC(C)N + hydrogen cyanide, C#N | 7.6 |
| C=C(C)C(N)(C#N)CO + hydrogen chloride, Cl -> CC(C)(Cl)C(N)(C#N)CO | -16.8 |
| C=C(C)C(N)(C#N)CO + methane, C -> C=C(C)C(C)(N)C#N + methanol, CO | 6.0 |
| C=C(C)C(N)(C#N)CO + hydrogen bromide, Br -> CC(C)(Br)C(N)(C#N)CO | -18.0 |
| C=C(C)C(N)(C#N)CO + water, O -> C=C(C)C(N)(CO)C(N)=O | -22.8 |
| C=C(C)C(N)(C#N)CO + water, O -> CC(CO)C(N)(C#N)CO | -7.7 |
| C=C(C)C(N)(C#N)CO + hydrogen, [H][H] -> CC(C)C(N)(C#N)CO | -30.4 |
| C=C(C)C(N)(C#N)CO -> C=C(C)C(N)(C#N)C=O + hydrogen, [H][H] | 20.7 |
| C=C(C)C(N)(C#N)CO + bromine, BrBr -> CC(Br)(CBr)C(N)(C#N)CO | -24.0 |
| C=CC(C)(N)C#N + hydrogen chloride, Cl -> CC(Cl)C(C)(N)C#N | -18.0 |
| C=CC(C)(N)C#N + hydrogen chloride, Cl -> CC(N)(C#N)CCCl | -15.4 |
| C=CC(C)(N)C#N + water, O -> CC(O)C(C)(N)C#N | -15.7 |
| C=CC(C)(N)C#N + chlorine, ClCl -> C=CC(N)(C#N)CCl + hydrogen chloride, Cl | -25.3 |
| C=CC(C)(N)C#N + methane, C -> C=CC(C)N + acetonitrile, CC#N | 1.7 |
| C=CC(C)(N)C#N + methane, C -> propene, C=CC + CC(N)C#N | 4.0 |
| C=CC(C)(N)C#N + water, O -> C=CC(C)(N)C(N)=O | -21.0 |
| C=CC(C)(N)C#N + hydrogen bromide, Br -> CC(Br)C(C)(N)C#N | -19.7 |
| C=CCC(C)(N)C#N + hydrogen bromide, Br -> CC(N)(C#N)CCCBr | -15.6 |
| C=CCC(C)(N)C#N + hydrogen chloride, Cl -> CC(Cl)CC(C)(N)C#N | -15.6 |
| C=CCC(C)(N)C#N + 1,3-butadiene, C=CC=C -> CC(N)(C#N)CC1CC=CCC1 | -37.3 |
| C=CCC(C)(N)C#N + hydrogen, [H][H] -> CCCC(C)(N)C#N | -29.2 |
| C=CCC(C)(N)C#N + water, O -> CC(N)(C#N)CCCO | -8.8 |
| C=CCC(C)(N)C#N + water, O -> CC(O)CC(C)(N)C#N | -12.0 |
| C=CCC(C)(N)C#N + water, O -> C=CCC(C)(N)C(N)=O | -20.6 |
| C=CCC(C)(N)C#N + hydrogen chloride, Cl -> CC(N)(C#N)CCCCl | -12.6 |
| CC#CC(C)(N)C#N + methane, C -> hydrogen cyanide, C#N + CC#CC(C)(C)N | 3.5 |
| CC#CC(C)(N)C#N + hydrogen, [H][H] -> CC=CC(C)(N)C#N | -42.5 |
| CC#CC(C)(N)C#N + chlorine, ClCl -> CC(N)(C#N)C#CCCl + hydrogen chloride, Cl | -23.1 |
| CC#CC(C)(N)C#N + chlorine, ClCl -> CC#CC(N)(C#N)CCl + hydrogen chloride, Cl | -26.7 |
| CC#CC(C)(N)C#N + water, O -> CC#CC(C)(N)C(N)=O | -21.9 |